Electron affinities of radicals (computed, isolated molecules, 298.15 K, ±0.02 eV):

radical: anion | electron affinity (eV)
[CH2]C(=O)c1ccnc(N(C)C)c1: [CH2-]C(=O)c1ccnc(N(C)C)c1 | 2.249